Geometry of Clc1ccc2c(Cc3ccccc3)c[nH]c2c1, C15H12ClN, computed (isolated molecules, Å, at the energy minimum)

29
C15H12ClN
C -1.82 -0.27 -1.02
C -3.74 -1.59 -0.36
H 3.74 0.67 2.94
H 0.01 -1.05 -1.77
H -1.74 -2.36 -0.55
H -4.15 -2.55 -0.06
C 2.19 0.37 1.45
C -0.34 -0.15 -1.27
C -4.56 -0.47 -0.46
H 5.04 0.25 -1.12
C 0.44 0.07 -0.01
C -2.38 -1.49 -0.63
H 0.91 0.49 3.13
C 4.22 0.28 -0.42
C 3.50 0.52 1.90
H -0.16 0.68 -1.96
N 1.01 0.37 2.14
C 1.87 0.18 0.08
H 2.70 -0.01 -1.91
C -0.04 0.19 1.26
C 2.91 0.13 -0.85
H -4.65 1.62 -0.91
C -2.65 0.85 -1.11
H -1.06 0.16 1.61
C 4.49 0.47 0.94
H -2.23 1.80 -1.40
H -5.62 -0.56 -0.24
C -4.01 0.75 -0.83
Cl 6.14 0.65 1.44

Rotational constants (GHz): 1.714, 0.163, 0.157